**Enthalpies of isomers, calculated (isolated molecules, 298.15 K)**

C6H15ClSi (±0.4 kcal/mol)

isomer: relative enthalpy (kcal/mol)
CC(C)(C)[SiH2]CCCl: 23.9
CC(C)CC[C@@H]([SiH3])Cl: 30.8
C[Si](C)(C)CCCCl: 0.9
CC[C@@H](Cl)[Si](C)(C)C: 0.0

C10H23NSi (±0.2 kcal/mol)

CC(C)CN(C)/C=C\[Si](C)(C)C: 5.3
CC(C)CN(C)/C=C/[Si](C)(C)C: 0.0

C8H11N3O5S2 (±0.8 kcal/mol)

CS(=O)(=O)CC(=O)Cc1nnncc1S(C)(=O)=O: 42.4
COC(=O)c1nc(S(=O)(=O)CN)sc1C(=O)CN: 0.0

C7H10N2OS (±0.5 kcal/mol)

CSc1ncncc1CCO: 13.6
CC(=O)Nc1cscc1CN: 0.0

C8H15N3 (±0.2 kcal/mol)

CN(C)[C@@H]1CCC[C@@H]1C=[N+]=[N-]: 0.0
CN(C)[C@@H]1CCC[C@H]1C=[N+]=[N-]: 1.3

C17H25N3O (±0.3 kcal/mol)

O=C(C[C@@H]1CCC[C@H]2CCCN[C@H]2CC1)c1ccnnc1: 2.6
O=C(C[C@@H]1CCC[C@@H]2CCCN[C@@H]2CC1)c1ccnnc1: 2.7
O=C(C[C@@H]1CCC[C@@H]2CCCN[C@H]2CC1)c1ccnnc1: 5.3
O=C(C[C@@H]1CCC[C@H]2CCCN[C@@H]2CC1)c1ccnnc1: 0.0

C10H12N2O (±0.2 kcal/mol)

CN(/C=C\c1ccco1)CCC#N: 4.3
CN(/C=C/c1ccco1)CCC#N: 0.0

C6H6N4 (±0.5 kcal/mol)

C#CCNc1ncncn1: 24.5
N#Cc1ccnc(CN)n1: 0.0
C#Cc1nncc(NC)n1: 53.0
N#Cc1ccc(CN)nn1: 22.3
N#Cc1nccc(CN)n1: 0.5
N#Cc1cc(NN)ccn1: 16.2